# Electron affinities of radicals (calculated, gas phase, 298.15 K, from a machine-learned potential, ±2 kJ/mol)

| radical | anion | electron affinity (kJ/mol) |
| --- | --- | --- |
| C#Cc1nc(C([CH2])=O)c[nH]1 | C#Cc1nc(C([CH2-])=O)c[nH]1 | 183 |
| C#CC1=NC(C(C)C)=C[N]1 | C#Cc1nc(C(C)C)c[n-]1 | 266 |
| C#CC1=NC(C(C)(C)C)=C[N]1 | C#Cc1nc(C(C)(C)C)c[n-]1 | 268 |
| C#Cc1nc(C([NH])=O)c[nH]1 | C#Cc1nc(C([NH-])=O)c[nH]1 | 277 |
| [C]#Cc1nc(C)c[nH]1 | [C-]#Cc1nc(C)c[nH]1 | 305 |
| [C]#Cc1nc(C(C)C)c[nH]1 | [C-]#Cc1nc(C(C)C)c[nH]1 | 308 |
| [C]#Cc1nc(C(C)(C)C)c[nH]1 | [C-]#Cc1nc(C(C)(C)C)c[nH]1 | 310 |
| C#CC1=NC(C(N)=O)=C[N]1 | C#Cc1nc(C(N)=O)c[n-]1 | 323 |
| C#CC1=NC(C(C)=O)=C[N]1 | C#Cc1nc(C(C)=O)c[n-]1 | 327 |
| C#CC1=NC(C(F)(F)F)=C[N]1 | C#Cc1nc(C(F)(F)F)c[n-]1 | 343 |
| [C]#Cc1nc(C(N)=O)c[nH]1 | [C-]#Cc1nc(C(N)=O)c[nH]1 | 348 |
| [C]#Cc1nc(C(C)=O)c[nH]1 | [C-]#Cc1nc(C(C)=O)c[nH]1 | 348 |
| [C]#Cc1nc(C(F)(F)F)c[nH]1 | [C-]#Cc1nc(C(F)(F)F)c[nH]1 | 360 |